Calculated positions (Å) and forces (meV/Å, ±9), one bond to hydrogen stretched or pressed. Atoms in the order of the SMILES, hydrogens last

molecule	bond	relaxed length (Å)	length (Å)	force on H, away from its neighbour (meV/Å)	energy above the relaxed shape (meV)
C[C@@H]1CCC[C@@H](P(C)(C)=O)C1	C2–H15	1.094	0.962	6177	354

**C[C@@H]1CCC[C@@H](P(C)(C)=O)C1**

30
positions, forces
C -0.045 -2.124 1.841 -55 120 55
C 0.919 -1.851 0.692 -1922 5196 1938
C 2.137 -1.041 1.139 -20 105 69
C 1.783 0.408 1.457 26 10 27
C 1.101 1.081 0.271 6 -22 -24
C -0.144 0.302 -0.171 -1 -7 -15
P -0.893 1.080 -1.631 7 12 6
C -2.434 0.185 -1.917 -13 16 -30
C -1.437 2.710 -1.080 -2 4 -6
O 0.000 1.118 -2.808 5 -5 -11
C 0.228 -1.153 -0.484 -59 107 44
H 0.453 -2.671 2.641 11 -11 7
H -0.893 -2.721 1.502 4 -3 -2
H -0.441 -1.204 2.272 -11 -31 7
H 1.232 -2.703 0.372 2017 -5464 -2057
H 2.879 -1.049 0.336 2 -11 -13
H 2.601 -1.518 2.006 -10 8 -17
H 2.686 0.959 1.723 -5 7 -2
H 1.124 0.452 2.329 8 -10 -12
H 1.793 1.128 -0.575 -3 3 4
H 0.839 2.109 0.527 -4 9 12
H -0.892 0.331 0.630 -2 -3 -3
H -2.209 -0.819 -2.271 -3 6 2
H -3.037 0.126 -1.011 -4 -1 4
H -2.995 0.707 -2.692 15 -19 24
H -2.030 2.648 -0.168 -3 1 4
H -0.567 3.340 -0.907 -6 -1 1
H -2.037 3.160 -1.869 7 -1 0
H 0.895 -1.150 -1.349 13 -6 -11
H -0.661 -1.722 -0.767 3 -5 3